Calculated reaction enthalpies from bond strengths (isolated molecules, 298.15 K, bond dissociation enthalpies in kJ/mol, ±2 kJ/mol)

CC(=O)OCCCC(C)(C)C + hydrogen chloride, Cl → CC(=O)OCCCC(C)(C)Cl + methane, C; broken C-C in CC(=O)OCCCC(C)(C)C 361.5, Cl-H in hydrogen chloride, Cl 431.1; formed C-Cl in CC(=O)OCCCC(C)(C)Cl 356.1, C-H in methane, C 438.0; ΔH 792.6 - 794.1 = -1.5 kJ/mol